# Electron affinities of radicals, calculated (gas phase, 298.15 K, ±2 kJ/mol)

radical	anion	electron affinity (kJ/mol)
CC(CCCO)OC(=O)[CH]Cl	CC(CCCO)OC(=O)[CH-]Cl	208
CC(CCC[O])OC(=O)CCl	CC(CCC[O-])OC(=O)CCl	233
O=C(O)[C]1CCOC1=O	O=C(O)[C-]1CCOC1=O	294
[C]#Cc1ccc(CCCc2ncsn2)nn1	[C-]#Cc1ccc(CCCc2ncsn2)nn1	354
[O]C(=O)C1CCOC1=O	O=C([O-])C1CCOC1=O	385